Vibrations, computed (isolated molecules, harmonic)

FC(F)(F)O[C@H]1CCC[C@@H]2CS[C@@H]21, C8H11F3OS

Harmonic vibrations (cm^-1): 24, 59, 66, 146, 171, 184, 260, 277, 330, 371, 429, 466, 481, 497, 583, 612, 631, 652, 697, 718, 788, 811, 840, 883, 890, 908, 951, 982, 1017, 1021, 1053, 1067, 1085, 1105, 1156, 1179, 1189, 1199, 1224, 1242, 1271, 1281, 1303, 1326, 1347, 1355, 1376, 1388, 1400, 1404, 1421, 1479, 1492, 1495, 1503, 3032, 3045, 3050, 3056, 3074, 3080, 3085, 3088, 3097, 3106, 3137
Zero-point energy: 496.1 kJ/mol
Entropy at 298.15 K (vibrations below 60 cm^-1 counted as 60): 448.8 J/(mol K)
Rotational constants (GHz): 1.251, 0.451, 0.396

FC(F)(F)O[C@H]1CCCC[C@H](CSc2ccncc2)CS1, C14H18F3NOS2

Harmonic vibrations (cm^-1): 12, 20, 32, 43, 48, 64, 93, 112, 140, 174, 187, 209, 217, 247, 266, 292, 305, 339, 351, 384, 393, 412, 436, 442, 457, 482, 503, 516, 588, 627, 639, 658, 674, 682, 712, 716, 741, 749, 780, 800, 813, 845, 859, 868, 878, 916, 927, 942, 974, 1002, 1005, 1016, 1038, 1040, 1064, 1090, 1096, 1113, 1125, 1135, 1138, 1178, 1188, 1199, 1219, 1226, 1247, 1252, 1256, 1272, 1278, 1296, 1313, 1315, 1336, 1352, 1358, 1370, 1381, 1383, 1402, 1406, 1416, 1438, 1464, 1477, 1490, 1491, 1504, 1510, 1516, 1590, 1623, 3018, 3026, 3037, 3050, 3052, 3053, 3056, 3067, 3080, 3085, 3100, 3104, 3110, 3114, 3170, 3174, 3194, 3212
Zero-point energy: 812.7 kJ/mol
Entropy at 298.15 K (vibrations below 60 cm^-1 counted as 60): 612.1 J/(mol K)
Rotational constants (GHz): 0.633, 0.099, 0.092